Conformers of CC(C)[C@@H]1CCN[C@@H]2CCCN[C@@H]21, calculated (isolated molecules, atoms numbered as in the SMILES, hydrogens last, from a machine-learned potential, ±0.4 kJ/mol)

{"conformer": "1", "shape": "C1-C2-C4-C5 178°", "delta_e_kj_per_mol": 0.00}
{"conformer": "2", "shape": "C1-C2-C4-C5 40°", "delta_e_kj_per_mol": 8.00}
{"conformer": "3", "shape": "C1-C2-C4-C5 53°", "delta_e_kj_per_mol": 9.23}
{"conformer": "4", "shape": "C1-C2-C4-C5 174°", "delta_e_kj_per_mol": 9.72}
{"conformer": "5", "shape": "C1-C2-C4-C5 36°", "delta_e_kj_per_mol": 14.82}